Computed geometry (gas phase, Å, at the energy minimum):

48
C13H28N4O2Si
C 3.488 1.529 1.946
H -2.796 2.247 0.524
H -1.668 0.572 2.794
H 0.738 1.451 -1.924
O 0.559 1.028 1.934
H 4.529 1.377 2.240
N -0.763 -2.840 -0.396
H -2.786 -2.482 -0.617
H -1.485 2.667 1.612
H -0.810 1.968 -0.717
C -2.174 0.871 -2.813
H -3.845 -0.314 0.854
H -3.118 -1.237 2.165
H -2.350 -2.886 1.046
C -2.910 -0.475 1.413
H -1.364 0.295 -3.263
O 1.652 0.081 -3.556
C -2.661 0.213 -1.526
C 1.324 0.658 -1.471
C -1.955 1.835 1.087
H 2.416 -2.226 0.950
H -0.063 -2.880 0.333
C -0.963 1.240 0.083
H 2.869 1.571 2.838
C -2.467 0.809 2.094
C 0.386 0.973 0.729
H -1.806 1.882 -2.638
N -1.839 -0.969 0.561
C -2.013 -2.346 0.154
C 2.619 -1.439 1.678
H -3.439 0.826 -1.069
H 5.256 -0.207 0.095
Si 2.963 0.162 0.799
H -2.981 0.945 -3.541
C 4.321 -0.064 -0.452
H 3.480 -1.747 2.274
N 1.887 -0.223 -2.200
H -0.881 -3.770 -0.773
C -1.516 -0.058 -0.539
H 1.759 -1.340 2.339
H 2.076 -0.653 -4.004
N 1.462 0.632 -0.083
H -3.300 1.232 2.658
H 3.427 2.497 1.445
H 4.440 0.815 -1.086
H 4.159 -0.923 -1.097
H -3.127 -0.742 -1.775
H -0.728 -0.556 -1.102

Structure: CC[C@H]1[C@H](C(=O)N(/C=N/O)[Si](C)(C)C)CCCN1CN

48
C13H28N4O2Si
H 3.304 -0.361 1.975
N 0.257 2.545 -2.173
O -1.259 0.968 1.715
H -1.795 4.407 -0.028
N 1.825 -2.176 0.348
H 1.026 0.777 -1.463
H 2.302 -2.313 -1.646
O 1.319 2.417 -3.093
H 3.661 -0.546 -1.850
H -3.517 4.128 0.242
C -2.732 2.389 -2.423
H 0.479 -1.182 -0.841
H -1.046 -3.118 -1.156
C 0.792 0.013 0.934
H 1.666 -2.911 2.285
C -2.524 3.686 0.345
C 1.202 -0.168 2.391
N -0.758 1.408 -0.437
H -0.006 -4.047 -0.078
H 3.978 -0.389 -0.263
H -2.181 3.240 -2.814
H -2.471 1.515 -3.021
H -1.738 -3.919 0.252
H 1.314 0.807 2.864
H 1.610 0.518 0.421
C -3.650 0.828 -0.043
H 0.420 -0.692 2.942
H -4.647 1.132 -0.369
C 2.508 -0.952 2.437
H 1.255 3.237 -3.587
C 2.348 -2.283 1.703
C -0.608 -2.132 0.720
H -3.801 2.571 -2.553
C -0.468 0.834 0.797
H 2.807 -1.143 3.469
H -1.477 -1.473 0.682
H -0.483 -2.405 1.769
H 3.297 -2.819 1.652
H -3.654 0.706 1.036
H -2.333 3.510 1.402
C 0.620 -1.362 0.229
C -0.865 -3.379 -0.112
C 2.781 -2.011 -0.712
Si -2.415 2.100 -0.612
H 3.597 -2.712 -0.515
H -3.441 -0.142 -0.500
C 0.251 1.534 -1.395
N 3.253 -0.633 -0.927

Structure: CC[C@H]1[C@@H](C(=O)N(/C=N/O)[Si](C)(C)C)CCCN1CN

14
C5H6O2S
H -1.453 -0.373 3.022
C 0.561 -0.334 -1.188
O 1.018 2.095 -3.605
H 0.739 1.762 -0.506
C 0.887 1.621 -2.556
C 0.383 -1.004 -0.038
H 0.292 -2.083 -0.044
C -1.290 -0.712 2.002
H -1.935 -0.176 1.309
H -1.445 -1.787 1.933
H 0.579 -0.930 -2.093
S 0.420 -0.326 1.595
C 0.734 1.093 -1.354
O 0.509 1.153 1.525

Structure: C[S@](=O)/C=C\C=C=O

40
C13H23N3S
S 3.625 -2.577 2.381
C -4.101 2.824 -1.183
H 1.618 -3.807 1.898
H -0.943 0.575 -2.251
N -3.099 2.076 -1.885
H 1.003 -0.865 -1.701
H -3.208 0.711 1.122
H -4.279 4.528 -0.066
C -1.097 0.797 -1.191
C 1.819 -2.815 2.306
C -4.044 2.517 0.258
H 3.589 -0.034 1.007
H -4.932 2.492 0.872
C 1.473 -1.874 0.096
C 2.976 -1.727 -0.195
H -0.542 1.715 -0.969
C 3.241 -0.224 -0.009
C -2.912 1.537 0.477
H 4.934 -2.408 0.423
C 3.887 -2.659 0.593
H 1.080 -2.812 -0.308
N 1.117 -1.839 1.514
H 4.019 0.123 -0.687
H -1.159 -1.249 -0.538
H 3.738 -3.691 0.272
C -2.570 1.057 -0.951
H 1.469 -2.787 3.335
C 1.884 0.472 -0.268
H -3.121 0.130 -1.140
H -2.062 2.046 0.932
H 1.947 1.220 -1.057
H -5.024 3.048 -1.699
H -2.352 2.704 -2.154
H -0.688 -0.125 0.714
H 1.297 -0.916 1.894
N -3.566 3.827 -0.240
H 1.537 0.994 0.627
H 3.108 -1.976 -1.254
C -0.563 -0.353 -0.346
C 0.899 -0.657 -0.631

Structure: C1N[C@H]2[C@@H](CC[C@H]3C[C@H]4N[C@H]4N3)CC[C@H]2CS1

31
C11H17BO2
C -0.690 -2.812 -0.277
H -1.763 0.006 1.410
C 0.162 3.121 0.452
H -1.138 -0.878 -2.167
C 0.574 0.842 -0.290
H -1.845 0.329 -1.091
O 1.537 -2.280 1.718
B 1.524 -1.018 1.201
C 0.594 -0.651 -0.041
H 2.182 -2.349 2.426
C -1.651 -0.736 -1.214
H -2.552 -1.552 1.215
H -0.171 -3.017 -1.215
O 2.390 -0.124 1.764
C 0.516 3.612 -0.799
C 0.909 2.724 -1.793
H 2.321 0.751 1.375
H -2.610 -1.253 -1.268
H -0.070 1.392 1.689
C -0.827 -1.304 -0.057
H 1.117 -1.092 -0.902
H -0.141 -3.289 0.529
H 1.195 3.093 -2.768
H -1.681 -3.265 -0.339
C 0.197 1.753 0.704
C -1.581 -1.056 1.249
H 0.493 4.675 -0.994
H 1.239 0.673 -2.320
C 0.936 1.357 -1.537
H -0.137 3.802 1.237
H -1.033 -1.454 2.104

Structure: CC(C)(C)[C@H](B(O)O)c1ccccc1

31
C13H15ClOS
S -0.487 0.403 -0.207
C -1.624 -3.689 3.339
H 2.489 3.930 -0.651
C 0.607 -2.925 2.942
C 2.106 3.013 -1.074
H 1.675 -3.056 3.058
C 1.106 -0.883 1.673
H 1.810 0.638 0.422
H 0.092 0.814 -4.832
Cl -2.711 -4.852 4.020
H 0.127 3.339 -0.446
H 1.006 0.848 -2.029
C -2.131 -2.591 2.661
H 0.126 -4.719 4.027
O 0.552 1.580 -4.486
C -0.387 2.386 -3.789
C 0.955 0.034 0.701
H -1.671 -0.797 1.614
C -0.896 1.716 -2.523
C -0.254 -3.863 3.489
H -1.231 2.645 -4.433
H -3.200 -2.463 2.568
H -1.392 0.778 -2.782
H 2.106 -0.965 2.083
H 0.143 3.304 -3.544
C -1.257 -1.660 2.114
H -1.646 2.357 -2.053
C 0.130 -1.814 2.233
H 2.804 2.371 -1.595
C 0.233 1.434 -1.532
C 0.818 2.686 -0.970

Structure: C=C[C@H](CCO)S/C=C\c1ccc(Cl)cc1